## Computed reaction enthalpies from bond strengths (gas phase, 298.15 K, bond dissociation enthalpies in kcal/mol, ±0.4 kcal/mol)

CC=CC1CCC1 + hydrogen, [H][H] -> methane, C + vinylcyclobutane, C=CC1CCC1
Broken: C-C in CC=CC1CCC1 101.6, H-H in hydrogen, [H][H] 104.1
Formed: C-H in methane, C 104.7, C-H in vinylcyclobutane, C=CC1CCC1 111.1
ΔH = 205.7 - 215.8 = -10.1 kcal/mol